Calculated conformers (isolated molecules, atoms numbered as in the SMILES, hydrogens last, ±0.1 kcal/mol)

CN[C@@H]1CC[C@@H](Cc2cnnnc2)C[C@H]2C[C@@H](C#N)CC[C@H]21

conformer: shape | ΔE (kcal/mol)
1: C1-N2-C3-C4 -71°; C5-C6-C7-C8 -168°; C6-C7-C8-C9 84°; C14 on C15 axial; C18 on C17 axial; C3 on C22 equatorial | 0.00
2: C1-N2-C3-C4 -71°; C5-C6-C7-C8 -168°; C6-C7-C8-C9 79°; C14 on C15 axial; C18 on C17 axial; C3 on C22 equatorial | 0.02
3: C1-N2-C3-C4 -72°; C5-C6-C7-C8 62°; C6-C7-C8-C9 81°; C14 on C15 axial; C18 on C17 axial; C3 on C22 equatorial | 0.43
4: C1-N2-C3-C4 -71°; C5-C6-C7-C8 -59°; C6-C7-C8-C9 -75°; C14 on C15 axial; C18 on C17 axial; C3 on C22 equatorial | 0.56

CN[C@@H]1CC[C@H](Cc2cnnnc2)C[C@@H]2C[C@@H](C#N)CC[C@H]21

1: C1-N2-C3-C4 -74°; C5-C6-C7-C8 180°; C6-C7-C8-C9 -74°; C14 on C15 equatorial; C18 on C17 axial; C3 on C22 equatorial | 0.00
2: C1-N2-C3-C4 -74°; C5-C6-C7-C8 65°; C6-C7-C8-C9 75°; C14 on C15 equatorial; C18 on C17 axial; C3 on C22 equatorial | 0.03
3: C1-N2-C3-C4 -75°; C5-C6-C7-C8 -59°; C6-C7-C8-C9 91°; C14 on C15 equatorial; C18 on C17 axial; C3 on C22 equatorial | 0.06
4: C1-N2-C3-C4 77°; C5-C6-C7-C8 66°; C6-C7-C8-C9 -106°; C14 on C15 equatorial; C18 on C17 axial; C3 on C22 equatorial | 1.61

CN[C@@H]1CC[C@H](Cc2cnnnc2)C[C@@H]2C[C@H](C#N)CC[C@@H]21

1: C1-N2-C3-C4 -167°; C5-C6-C7-C8 168°; C6-C7-C8-C9 -74°; C14 on C15 axial; C18 on C17 axial; C3 on C22 equatorial | 0.00
2: C1-N2-C3-C4 -74°; C5-C6-C7-C8 167°; C6-C7-C8-C9 106°; C14 on C15 axial; C18 on C17 axial; C3 on C22 equatorial | 0.75
3: C1-N2-C3-C4 -74°; C5-C6-C7-C8 57°; C6-C7-C8-C9 -105°; C14 on C15 axial; C18 on C17 axial; C3 on C22 equatorial | 1.27
4: C1-N2-C3-C4 -74°; C5-C6-C7-C8 -62°; C6-C7-C8-C9 104°; C14 on C15 axial; C18 on C17 axial; C3 on C22 equatorial | 2.35
5: C1-N2-C3-C4 -64°; C5-C6-C7-C8 171°; C6-C7-C8-C9 109° | 3.07

CN[C@@H]1CC[C@@](Cl)(C(C)(C)C)C1

1: C1-N2-C3-C4 -62°; C5-C6-C8-C9 -59° | 0.00
2: C1-N2-C3-C4 -179°; C5-C6-C8-C9 -178° | 0.19
3: C1-N2-C3-C4 -61°; C5-C6-C8-C9 175° | 0.70
4: C1-N2-C3-C4 69°; C5-C6-C8-C9 176° | 1.29
5: C1-N2-C3-C4 62°; C5-C6-C8-C9 -63° | 4.27